# Heats of reaction, calculated (gas phase, 298.15 K, ±0.8 kcal/mol)

reaction	type	ΔH (kcal/mol)
Oc1cnc(C2CC2)nc1 + hydrogen, [H][H] → CCCc1ncc(O)cn1	opening of the three-membered ring with hydrogen	-34.3
Oc1cnc(C2CC2)nc1 + chlorine, ClCl → Oc1cnc(C2CC2Cl)nc1 + hydrogen chloride, Cl	chlorination of a saturated carbon	-28.2
Oc1cnc(C2CC2)nc1 + nitric acid, O[N+](=O)[O-] → O=[N+]([O-])c1nc(C2CC2)ncc1O + water, O	nitration of the aromatic ring with nitric acid	-31.5
Oc1cnc(C2CC2)nc1 + chlorine, ClCl → Oc1cnc(C2(Cl)CC2)nc1 + hydrogen chloride, Cl	chlorination of a saturated carbon	-24.1
Oc1cnc(C2CC2)nc1 + chlorine, ClCl → Oc1cnc(C2CC2)nc1Cl + hydrogen chloride, Cl	chlorination of the aromatic ring	-33.1
Oc1cnc(C2CC2)nc1 + hydrogen, [H][H] → CC(C)c1ncc(O)cn1	opening of the three-membered ring with hydrogen	-35.6
Oc1cnc(F)nc1 + chlorine, ClCl → Oc1cnc(F)nc1Cl + hydrogen chloride, Cl	chlorination of the aromatic ring	-31.7
Oc1cnc(F)nc1 + nitric acid, O[N+](=O)[O-] → O=[N+]([O-])c1nc(F)ncc1O + water, O	nitration of the aromatic ring with nitric acid	-29.0
Oc1ncc(S)cn1 + nitric acid, O[N+](=O)[O-] → O=[N+]([O-])c1nc(O)ncc1S + water, O	nitration of the aromatic ring with nitric acid	-24.3
Sc1cnc(-c2ccccc2)nc1 + chlorine, ClCl → Sc1cnc(-c2cccc(Cl)c2)nc1 + hydrogen chloride, Cl	chlorination of the aromatic ring	-29.5
Sc1cnc(-c2ccccc2)nc1 + nitric acid, O[N+](=O)[O-] → O=[N+]([O-])c1nc(-c2ccccc2)ncc1S + water, O	nitration of the aromatic ring with nitric acid	-26.0
Sc1cnc(-c2ccccc2)nc1 + chlorine, ClCl → Sc1cnc(-c2ccc(Cl)cc2)nc1 + hydrogen chloride, Cl	chlorination of the aromatic ring	-29.7
Sc1cnc(-c2ccccc2)nc1 + nitric acid, O[N+](=O)[O-] → O=[N+]([O-])c1cccc(-c2ncc(S)cn2)c1 + water, O	nitration of the aromatic ring with nitric acid	-30.6
Sc1cnc(S)nc1 + nitric acid, O[N+](=O)[O-] → O=[N+]([O-])c1nc(S)ncc1S + water, O	nitration of the aromatic ring with nitric acid	-24.7
Sc1cnc(S)nc1 + chlorine, ClCl → Sc1ncc(S)c(Cl)n1 + hydrogen chloride, Cl	chlorination of the aromatic ring	-30.6
Sc1ncc(-c2ccccc2)cn1 + nitric acid, O[N+](=O)[O-] → O=[N+]([O-])c1cccc(-c2cnc(S)nc2)c1 + water, O	nitration of the aromatic ring with nitric acid	-29.5
Sc1ncc(-c2ccccc2)cn1 + nitric acid, O[N+](=O)[O-] → O=[N+]([O-])c1ccccc1-c1cnc(S)nc1 + water, O	nitration of the aromatic ring with nitric acid	-25.2
Sc1ncc(-c2ccccc2)cn1 + chlorine, ClCl → Sc1ncc(-c2ccccc2Cl)cn1 + hydrogen chloride, Cl	chlorination of the aromatic ring	-27.8
Sc1ncc(-c2ccccc2)cn1 + chlorine, ClCl → Sc1ncc(-c2ccccc2)c(Cl)n1 + hydrogen chloride, Cl	chlorination of the aromatic ring	-29.2
Sc1ncc(Cc2ccccc2)cn1 + chlorine, ClCl → Sc1ncc(Cc2cccc(Cl)c2)cn1 + hydrogen chloride, Cl	chlorination of the aromatic ring	-29.3
Sc1ncc(Cc2ccccc2)cn1 + nitric acid, O[N+](=O)[O-] → O=[N+]([O-])c1nc(S)ncc1Cc1ccccc1 + water, O	nitration of the aromatic ring with nitric acid	-26.3
Sc1ncc(Cc2ccccc2)cn1 + nitric acid, O[N+](=O)[O-] → O=[N+]([O-])c1cccc(Cc2cnc(S)nc2)c1 + water, O	nitration of the aromatic ring with nitric acid	-30.0
Sc1ncc(Cc2ccccc2)cn1 + methane, C → toluene, Cc1ccccc1 + Cc1cnc(S)nc1	exchange of groups with methane	2.3
Sc1ncc(Cc2ccccc2)cn1 + chlorine, ClCl → Sc1ncc(Cc2ccc(Cl)cc2)cn1 + hydrogen chloride, Cl	chlorination of the aromatic ring	-29.1
Sc1ncc(Cc2ccccc2)cn1 + chlorine, ClCl → Sc1ncc(C(Cl)c2ccccc2)cn1 + hydrogen chloride, Cl	chlorination of a saturated carbon	-27.0
Sc1ncc(Cl)cn1 + nitric acid, O[N+](=O)[O-] → O=[N+]([O-])c1nc(S)ncc1Cl + water, O	nitration of the aromatic ring with nitric acid	-21.5
Sc1ncc(Cl)cn1 + chlorine, ClCl → Sc1ncc(Cl)c(Cl)n1 + hydrogen chloride, Cl	chlorination of the aromatic ring	-28.9
c1ccc(-c2cncnc2)cc1 + nitric acid, O[N+](=O)[O-] → O=[N+]([O-])c1ncc(-c2ccccc2)cn1 + water, O	nitration of the aromatic ring with nitric acid	-24.5
c1ccc(-c2cncnc2)cc1 + nitric acid, O[N+](=O)[O-] → O=[N+]([O-])c1cccc(-c2cncnc2)c1 + water, O	nitration of the aromatic ring with nitric acid	-29.4
c1ccc(-c2cncnc2)cc1 + chlorine, ClCl → Clc1ncc(-c2ccccc2)cn1 + hydrogen chloride, Cl	chlorination of the aromatic ring	-29.7
c1ccc(-c2cncnc2)cc1 + chlorine, ClCl → Clc1ccccc1-c1cncnc1 + hydrogen chloride, Cl	chlorination of the aromatic ring	-27.7
c1ccc(-c2ncc(C3CC3)cn2)cc1 + hydrogen, [H][H] → CC(C)c1cnc(-c2ccccc2)nc1	opening of the three-membered ring with hydrogen	-36.8
c1ccc(-c2ncc(C3CC3)cn2)cc1 + nitric acid, O[N+](=O)[O-] → O=[N+]([O-])c1nc(-c2ccccc2)ncc1C1CC1 + water, O	nitration of the aromatic ring with nitric acid	-26.6
c1ccc(-c2ncc(C3CC3)cn2)cc1 + nitric acid, O[N+](=O)[O-] → O=[N+]([O-])c1cccc(-c2ncc(C3CC3)cn2)c1 + water, O	nitration of the aromatic ring with nitric acid	-30.9
c1ccc(-c2ncc(C3CC3)cn2)cc1 + hydrogen, [H][H] → CCCc1cnc(-c2ccccc2)nc1	opening of the three-membered ring with hydrogen	-36.0
c1ccc(-c2ncc(C3CC3)cn2)cc1 + chlorine, ClCl → ClC1(c2cnc(-c3ccccc3)nc2)CC1 + hydrogen chloride, Cl	chlorination of a saturated carbon	-27.7
c1ccc(-c2ncc(C3CC3)cn2)cc1 + chlorine, ClCl → ClC1CC1c1cnc(-c2ccccc2)nc1 + hydrogen chloride, Cl	chlorination of a saturated carbon	-26.9
c1ccc(-c2ncc(C3CC3)cn2)cc1 + chlorine, ClCl → Clc1cccc(-c2ncc(C3CC3)cn2)c1 + hydrogen chloride, Cl	chlorination of the aromatic ring	-29.6
c1ccc(-c2ncc(C3CC3)cn2)cc1 + chlorine, ClCl → Clc1nc(-c2ccccc2)ncc1C1CC1 + hydrogen chloride, Cl	chlorination of the aromatic ring	-31.2
c1ccc(Cc2cncnc2)cc1 + chlorine, ClCl → Clc1ccc(Cc2cncnc2)cc1 + hydrogen chloride, Cl	chlorination of the aromatic ring	-29.1
c1ccc(Cc2cncnc2)cc1 + nitric acid, O[N+](=O)[O-] → O=[N+]([O-])c1ccc(Cc2cncnc2)cc1 + water, O	nitration of the aromatic ring with nitric acid	-30.1
c1ccc(Cc2cncnc2)cc1 + chlorine, ClCl → Clc1ncc(Cc2ccccc2)cn1 + hydrogen chloride, Cl	chlorination of the aromatic ring	-29.8
c1ccc(Cc2cncnc2)cc1 + methane, C → toluene, Cc1ccccc1 + Cc1cncnc1	exchange of groups with methane	2.2
c1ccc(Cc2cncnc2)cc1 + nitric acid, O[N+](=O)[O-] → O=[N+]([O-])c1cccc(Cc2cncnc2)c1 + water, O	nitration of the aromatic ring with nitric acid	-30.1
c1ccc(Cc2cncnc2)cc1 + chlorine, ClCl → ClC(c1ccccc1)c1cncnc1 + hydrogen chloride, Cl	chlorination of a saturated carbon	-26.8
c1ncc(C2CC2)cn1 + nitric acid, O[N+](=O)[O-] → O=[N+]([O-])c1ncncc1C1CC1 + water, O	nitration of the aromatic ring with nitric acid	-25.8
c1ncc(C2CC2)cn1 + nitric acid, O[N+](=O)[O-] → O=[N+]([O-])c1ncc(C2CC2)cn1 + water, O	nitration of the aromatic ring with nitric acid	-25.0
c1ncc(C2CC2)cn1 + hydrogen, [H][H] → CCCc1cncnc1	opening of the three-membered ring with hydrogen	-36.0
c1ncc(C2CC2)cn1 + chlorine, ClCl → ClC1(c2cncnc2)CC1 + hydrogen chloride, Cl	chlorination of a saturated carbon	-27.4
c1ncc(C2CC2)cn1 + hydrogen, [H][H] → CC(C)c1cncnc1	opening of the three-membered ring with hydrogen	-36.8
c1ncc(C2CC2)cn1 + chlorine, ClCl → Clc1ncc(C2CC2)cn1 + hydrogen chloride, Cl	chlorination of the aromatic ring	-29.8
c1ncc(C2CC2)cn1 + chlorine, ClCl → ClC1CC1c1cncnc1 + hydrogen chloride, Cl	chlorination of a saturated carbon	-26.8
c1ncc(C2CC2)cn1 + chlorine, ClCl → Clc1ncncc1C1CC1 + hydrogen chloride, Cl	chlorination of the aromatic ring	-30.8